## Computed conformers (gas phase, atoms numbered as in the SMILES, hydrogens last, machine-learned potential, ±0.1 kcal/mol)

### CC#CC(=S)CCOC

conformer,shape,relative energy (kcal/mol)
1,C3-C4-C6-C7 53°; C4-C6-C7-O8 62°; C6-C7-O8-C9 -178°,0.00
2,C3-C4-C6-C7 -53°; C4-C6-C7-O8 -61°; C6-C7-O8-C9 178°,0.01
3,C3-C4-C6-C7 -73°; C4-C6-C7-O8 175°; C6-C7-O8-C9 178°,0.14
4,C3-C4-C6-C7 -63°; C4-C6-C7-O8 -55°; C6-C7-O8-C9 -67°,0.29
5,C3-C4-C6-C7 -105°; C4-C6-C7-O8 63°; C6-C7-O8-C9 -178°,0.36

### CC#CC(=S)Cc1ccc(OC)cc1

conformer,shape,relative energy (kcal/mol)
1,C3-C4-C6-C7 67°; C4-C6-C7-C8 -96°; C9-C10-O11-C12 180°,0.00
2,C3-C4-C6-C7 -67°; C4-C6-C7-C8 -75°; C9-C10-O11-C12 0°,0.02
3,C3-C4-C6-C7 67°; C4-C6-C7-C8 74°; C9-C10-O11-C12 -1°,0.02
4,C3-C4-C6-C7 66°; C4-C6-C7-C8 -102°; C9-C10-O11-C12 0°,0.08
5,C3-C4-C6-C7 -69°; C4-C6-C7-C8 -77°; C9-C10-O11-C12 -180°,0.10

### CC#CCC(=S)Cl

conformer,shape,relative energy (kcal/mol)
1,C3-C4-C5-S6 118°,0.00
2,C3-C4-C5-S6 -118°,0.01